# Calculated geometry of OC[C@@H](CBr)OC(F)(F)F, C4H6BrF3O2 (isolated molecules, Å, at the energy minimum)

Rotational constants (GHz): 1.523, 0.456, 0.388

16
OC[C@@H](CBr)OC(F)(F)F C4H6BrF3O2
O -1.706 0.455 1.538
C -0.598 -0.414 1.449
C 0.017 -0.394 0.064
C -0.949 -0.765 -1.042
Br -1.357 -2.657 -0.948
O 0.409 0.986 -0.168
C 1.635 1.164 -0.674
F 1.823 2.455 -0.868
F 2.594 0.717 0.144
F 1.806 0.529 -1.840
H -1.385 1.351 1.413
H -0.963 -1.416 1.666
H 0.173 -0.156 2.178
H 0.898 -1.035 0.037
H -0.512 -0.590 -2.017
H -1.886 -0.229 -0.932